# Calculated enthalpies of isomers (gas phase, 298.15 K)

## C12H12F3NOS (±0.03 eV)

isomer	ΔH relative to the lowest isomer listed (eV)
C=C[C@@H](S/C=C\OC(F)(F)F)c1ccc(N)cc1	0.103
C=C[C@@H](OC(F)(F)F)S/C=C/c1ccc(N)cc1	0.000

## C7H11NO (±0.008 eV)

isomer	ΔH relative to the lowest isomer listed (eV)
C#C[C@@H]1CO[C@H](CN)C1	0.029
C#C[C@@H]1CO[C@@H](CN)C1	0.000

## C17H18N4S (±0.014 eV)

isomer	ΔH relative to the lowest isomer listed (eV)
C(=C/C1CCCCCC1)/c1cccc2c1nnc1snnc12	0.075
C(=C\C1CCCCCC1)/c1cccc2c1nnc1snnc12	0.000

## C16H22N2O2S2 (±0.014 eV)

isomer	ΔH relative to the lowest isomer listed (eV)
CCC(=O)[C@@H]1[C@@H](CO)CCCC[C@@H]1Sc1cnc2c(n1)SC2	0.131
CCC(=O)[C@@H]1[C@H](CO)CCCC[C@@H]1Sc1cnc2c(n1)SC2	0.040
CCC(=O)[C@@H]1[C@H](CO)CCCC[C@H]1Sc1cnc2c(n1)SC2	0.012
CCC(=O)[C@@H]1[C@@H](CO)CCCC[C@H]1Sc1cnc2c(n1)SC2	0.000

## C5H6F3NO3 (±0.02 eV)

isomer	ΔH relative to the lowest isomer listed (eV)
NCC(=O)C(=O)COC(F)(F)F	1.039
NC(=O)CO/C=C\OC(F)(F)F	1.008
COC(=O)/C=N/COC(F)(F)F	0.988
COC(=O)C/N=C\OC(F)(F)F	0.781
NCOC(=O)/C=C/OC(F)(F)F	0.656
NCC(=O)/C=C(\O)OC(F)(F)F	0.513
O=C(O)CC/N=C/OC(F)(F)F	0.176
N/C(O)=C/C(=O)COC(F)(F)F	0.000

## C8H8OS (±0.02 eV)

isomer	ΔH relative to the lowest isomer listed (eV)
C=C(/C=C/S)c1ccco1	1.321
CCC(=C=O)c1cccs1	0.682
CC(=O)/C=C/c1cccs1	0.210
OCC(=S)c1ccccc1	0.178
O=C[C@@H](S)c1ccccc1	0.000